# Computed bonds broken and formed (gas phase, 298.15 K, bond dissociation enthalpies in kJ/mol, from a machine-learned potential, ±2 kJ/mol)

OCc1ccc(C2CC2)nn1 + hydrogen chloride, Cl → Clc1ccc(C2CC2)nn1 + methanol, CO; broken C-C in OCc1ccc(C2CC2)nn1 415.4, Cl-H in hydrogen chloride, Cl 431.1; formed C-Cl in Clc1ccc(C2CC2)nn1 389.8, C-H in methanol, CO 401.6; ΔH 846.5 - 791.4 = 55.1 kJ/mol